Geometry of C=C[C@@H](OC(=O)CC(F)F)c1ccco1, C10H10F2O3 (calculated, isolated molecules, Å, at the energy minimum):

25
C=C[C@@H](OC(=O)CC(F)F)c1ccco1
F -0.1224 -3.1873 3.0215
F 1.9990 -3.0485 3.5278
H 0.7187 4.4606 -0.2139
C -0.3135 2.4632 -0.0453
C 0.5700 3.4580 -0.5720
H -1.6639 0.0596 -0.1684
H -3.1769 -0.7056 -1.8340
C 0.9412 -2.3434 3.0466
C 0.1893 -0.9370 1.1408
H 0.7156 -1.5363 3.7383
O 0.7630 1.6059 -1.8046
H 1.9291 3.2294 -2.3295
C -0.7764 0.0162 -0.7954
H -0.2736 -0.6348 -2.8355
C 1.2504 -1.8777 1.6496
O 0.1542 -0.9362 -0.1974
O -0.5128 -0.2586 1.8462
C -0.1591 1.3663 -0.8286
H 1.3547 -2.7364 0.9910
C -1.1038 -0.5188 -2.1514
C 1.1925 2.8827 -1.6291
H -0.9643 2.5366 0.8077
H -2.5632 -1.1955 -3.5066
C -2.3458 -0.8240 -2.5163
H 2.1982 -1.3385 1.6585

Rotational constants (GHz): 0.990, 0.304, 0.260